Molecules relaxed and distorted, calculated positions (Å). Atoms in the order of the SMILES, hydrogens last

**COCSSCc1ccncc1**

Relaxed:
atom x y z
C1 -2.782 -1.985 0.354
O2 -2.897 -0.944 -0.596
C3 -1.679 -0.349 -0.901
S4 -0.535 -1.410 -1.871
S5 0.730 -2.182 -0.481
C6 2.082 -0.951 -0.447
C7 1.619 0.384 0.037
C8 1.384 0.625 1.389
C9 0.889 1.861 1.779
N10 0.608 2.853 0.925
C11 0.840 2.615 -0.366
C12 1.341 1.413 -0.855
H13 -2.254 -2.842 -0.066
H14 -3.793 -2.278 0.622
H15 -2.248 -1.640 1.243
H16 -1.136 -0.034 -0.006
H17 -1.893 0.506 -1.537
H18 2.513 -0.889 -1.443
H19 2.818 -1.388 0.231
H20 1.574 -0.141 2.129
H21 0.703 2.070 2.824
H22 0.611 3.426 -1.047
H23 1.504 1.280 -1.916

272.4 kcal/mol higher:
atom x y z
C1 -2.864 -1.838 0.471
O2 -2.877 -1.072 -0.373
C3 -1.634 -0.241 -0.930
S4 -0.520 -1.368 -1.940
S5 0.725 -2.190 -0.589
C6 2.052 -0.855 -0.425
C7 1.749 0.488 -0.095
C8 1.349 0.573 1.329
C9 0.938 1.851 1.708
N10 0.776 2.945 1.227
C11 1.115 2.493 -0.330
C12 1.334 1.420 -0.907
H13 -2.287 -2.900 -0.042
H14 -3.801 -2.180 0.650
H15 -2.259 -1.795 1.242
H16 -1.270 0.032 -0.165
H17 -1.918 0.401 -1.619
H18 2.528 -0.750 -1.302
H19 2.882 -1.405 0.146
H20 1.613 -0.413 2.237
H21 1.019 2.112 2.826
H22 0.698 3.544 -0.969
H23 1.435 1.302 -1.844

**C[Si](C)(C)CC(=O)/N=C\CC(=O)O**

Relaxed:
atom x y z
C1 -1.336 -1.935 -1.631
Si2 0.287 -1.930 -0.721
C3 0.728 -3.646 -0.143
C4 1.642 -1.206 -1.771
C5 0.110 -0.861 0.853
C6 0.213 0.580 0.541
O7 1.260 1.210 0.603
N8 -0.956 1.156 0.020
C9 -1.443 2.215 0.531
C10 -0.932 2.960 1.729
C11 -0.130 4.185 1.276
O12 -0.520 5.305 1.453
O13 1.019 3.918 0.659
H14 -1.622 -0.923 -1.916
H15 -1.268 -2.541 -2.535
H16 -2.133 -2.348 -1.012
H17 1.683 -3.651 0.384
H18 0.811 -4.329 -0.990
H19 -0.029 -4.046 0.532
H20 1.379 -0.205 -2.116
H21 2.576 -1.126 -1.214
H22 1.822 -1.826 -2.649
H23 0.906 -1.129 1.545
H24 -0.864 -1.090 1.289
H25 -2.306 2.645 0.031
H26 -0.295 2.325 2.345
H27 -1.766 3.334 2.316
H28 1.166 2.950 0.588

5.8 kcal/mol higher:
atom x y z
C1 -1.336 -1.935 -1.631
Si2 0.287 -1.930 -0.721
C3 0.728 -3.646 -0.143
C4 1.642 -1.206 -1.771
C5 0.110 -0.861 0.853
C6 0.213 0.580 0.541
O7 1.260 1.210 0.603
N8 -0.956 1.156 0.020
C9 -1.443 2.215 0.531
C10 -0.999 2.990 1.776
C11 -0.130 4.185 1.276
O12 -0.520 5.305 1.453
O13 1.019 3.918 0.659
H14 -1.622 -0.923 -1.916
H15 -1.268 -2.541 -2.535
H16 -2.133 -2.348 -1.012
H17 1.683 -3.651 0.384
H18 0.811 -4.329 -0.990
H19 -0.029 -4.046 0.532
H20 1.379 -0.205 -2.116
H21 2.576 -1.126 -1.214
H22 1.822 -1.826 -2.649
H23 0.906 -1.129 1.545
H24 -0.864 -1.090 1.289
H25 -2.306 2.645 0.031
H26 -0.295 2.325 2.345
H27 -1.766 3.334 2.316
H28 1.166 2.950 0.588

**CC[C@H](C=O)CC(=O)O**

Relaxed:
atom x y z
C1 0.360 -2.209 -0.542
C2 1.192 -1.178 0.210
C3 0.430 0.109 0.552
C4 -0.652 -0.207 1.555
O5 -1.832 -0.046 1.362
C6 -0.144 0.812 -0.662
C7 -0.608 2.205 -0.337
O8 -0.345 2.817 0.664
O9 -1.346 2.726 -1.336
H10 0.058 -1.838 -1.520
H11 0.932 -3.122 -0.698
H12 -0.546 -2.470 0.006
H13 2.073 -0.912 -0.376
H14 1.564 -1.616 1.141
H15 1.121 0.786 1.063
H16 -0.291 -0.636 2.508
H17 -0.988 0.267 -1.080
H18 0.608 0.895 -1.451
H19 -1.588 3.618 -1.056

10.3 kcal/mol higher:
atom x y z
C1 0.353 -2.201 -0.565
C2 1.208 -1.196 0.212
C3 0.431 0.120 0.516
C4 -0.596 -0.231 1.545
O5 -1.839 -0.024 1.355
C6 -0.103 0.829 -0.659
C7 -0.592 2.205 -0.339
O8 -0.351 2.846 0.675
O9 -1.366 2.706 -1.344
H10 0.083 -1.829 -1.527
H11 0.946 -3.135 -0.729
H12 -0.535 -2.503 0.019
H13 2.105 -0.887 -0.412
H14 1.589 -1.613 1.115
H15 1.139 0.782 1.068
H16 -0.302 -0.662 2.510
H17 -0.984 0.250 -1.072
H18 0.561 0.909 -1.466
H19 -1.589 3.635 -1.075

**COCCOC(=O)/C=C\c1ccc(Cl)cc1**

68.9 kcal/mol higher:
atom x y z
C1 -0.436 -2.400 2.039
O2 -1.188 -1.610 1.285
C3 -1.402 -2.165 0.027
C4 -2.241 -1.151 -0.922
O5 -1.262 -0.055 -1.158
C6 -1.948 1.027 -1.708
O7 -3.111 1.104 -1.994
C8 -0.943 2.031 -2.087
C9 0.244 2.437 -1.597
C10 1.058 1.721 -0.530
C11 0.433 1.275 0.656
C12 1.245 0.637 1.646
C13 2.486 0.415 1.365
Cl14 3.540 -0.387 2.664
C15 3.074 0.794 0.248
C16 2.383 1.391 -0.749
H17 0.623 -2.353 1.690
H18 -0.443 -1.932 3.014
H19 -0.845 -3.394 2.150
H20 -1.939 -3.048 -0.028
H21 -0.498 -2.228 -0.500
H22 -2.458 -1.583 -1.768
H23 -3.030 -0.810 -0.415
H24 -1.426 2.830 -2.745
H25 0.671 3.122 -2.016
H26 -0.656 1.472 0.860
H27 0.769 0.327 2.592
H28 4.163 0.662 0.046
H29 2.814 1.783 -1.667

Relaxed:
atom x y z
C1 -0.431 -2.385 2.064
O2 -1.261 -1.573 1.264
C3 -1.401 -2.104 -0.032
C4 -2.182 -1.134 -0.872
O5 -1.312 -0.034 -1.174
C6 -1.903 1.012 -1.766
O7 -3.073 1.037 -2.062
C8 -0.980 2.126 -2.079
C9 0.248 2.376 -1.601
C10 1.017 1.681 -0.556
C11 0.448 1.283 0.654
C12 1.213 0.654 1.625
C13 2.558 0.413 1.381
Cl14 3.507 -0.395 2.584
C15 3.155 0.814 0.194
C16 2.382 1.462 -0.760
H17 0.587 -2.424 1.664
H18 -0.407 -1.948 3.059
H19 -0.824 -3.404 2.132
H20 -1.938 -3.059 0.005
H21 -0.418 -2.279 -0.484
H22 -2.509 -1.597 -1.801
H23 -3.057 -0.773 -0.335
H24 -1.395 2.800 -2.814
H25 0.760 3.224 -2.044
H26 -0.599 1.461 0.844
H27 0.770 0.350 2.562
H28 4.206 0.629 0.027
H29 2.842 1.788 -1.684